Electron affinities of radicals, computed (gas phase, 298.15 K, machine-learned potential, ±2 kJ/mol)

radical,anion,electron affinity (kJ/mol)
Cc1cccc(C(=O)[CH]S(C)(=O)=O)c1,Cc1cccc(C(=O)[CH-]S(C)(=O)=O)c1,318
[CH2]S(=O)(=O)CC(=O)c1cccc(C)c1,[CH2-]S(=O)(=O)CC(=O)c1cccc(C)c1,244
Cc1cccc(C(=O)[CH]S)c1,Cc1cccc(C(=O)[CH-]S)c1,189
Cc1cccc(C(=O)C[S])c1,Cc1cccc(C(=O)C[S-])c1,248
N#C[CH]C(=O)c1cccc(C#N)c1,N#C[CH-]C(=O)c1cccc(C#N)c1,328